## Conformers, computed (gas phase, atoms numbered as in the SMILES, hydrogens last, ±0.1 kcal/mol)

### CO/C(CN(C)C)=N/CC1CC1

conformer	shape	relative energy (kcal/mol)
1	C1-O2-C3-C4 -180°; O2-C3-C4-N5 111°; C3-C4-N5-C6 175°; C3-N8-C9-C10 124°; N8-C9-C10-C11 -155°	0.00
2	C1-O2-C3-C4 -180°; O2-C3-C4-N5 112°; C3-C4-N5-C6 -64°; C3-N8-C9-C10 129°; N8-C9-C10-C11 34°	1.01
3	C1-O2-C3-C4 -179°; O2-C3-C4-N5 108°; C3-C4-N5-C6 -64°; C3-N8-C9-C10 155°; N8-C9-C10-C11 35°	1.04
4	C1-O2-C3-C4 180°; O2-C3-C4-N5 117°; C3-C4-N5-C6 -65°; C3-N8-C9-C10 -162°; N8-C9-C10-C11 -85°	1.30
5	C1-O2-C3-C4 -179°; O2-C3-C4-N5 75°; C3-C4-N5-C6 -68°; C3-N8-C9-C10 179°; N8-C9-C10-C11 -36°	2.43

### CO/C(CN(C)C)=N/CCl

conformer	shape	relative energy (kcal/mol)
1	C1-O2-C3-C4 179°; O2-C3-C4-N5 112°; C3-C4-N5-C6 -65°; C3-N8-C9-Cl10 -82°	0.00
2	C1-O2-C3-C4 179°; O2-C3-C4-N5 126°; C3-C4-N5-C6 176°; C3-N8-C9-Cl10 109°	1.02
3	C1-O2-C3-C4 -179°; O2-C3-C4-N5 68°; C3-C4-N5-C6 69°; C3-N8-C9-Cl10 -80°	2.21
4	C1-O2-C3-C4 -178°; O2-C3-C4-N5 76°; C3-C4-N5-C6 -65°; C3-N8-C9-Cl10 -79°	2.23

### CO/C(CN(C)C)=N\CCl

conformer	shape	relative energy (kcal/mol)
1	C1-O2-C3-C4 9°; O2-C3-C4-N5 67°; C3-C4-N5-C6 66°; C3-N8-C9-Cl10 -79°	0.00
2	C1-O2-C3-C4 14°; O2-C3-C4-N5 65°; C3-C4-N5-C6 68°; C3-N8-C9-Cl10 77°	0.33
3	C1-O2-C3-C4 12°; O2-C3-C4-N5 66°; C3-C4-N5-C6 66°; C3-N8-C9-Cl10 176°	0.68
4	C1-O2-C3-C4 1°; O2-C3-C4-N5 180°; C3-C4-N5-C6 -66°; C3-N8-C9-Cl10 -180°	3.48
5	C1-O2-C3-C4 -24°; O2-C3-C4-N5 -92°; C3-C4-N5-C6 -64°; C3-N8-C9-Cl10 80°	3.68

### CO/C(CN(C)C)=N/CO

conformer	shape	relative energy (kcal/mol)
1	C1-O2-C3-C4 180°; O2-C3-C4-N5 112°; C3-C4-N5-C6 -64°; C3-N8-C9-O10 77°; N8-C9-O10-H24 -65°; hydrogen bond O10-H···N5 1.91 Å	0.00
2	C1-O2-C3-C4 178°; O2-C3-C4-N5 122°; C3-C4-N5-C6 -65°; C3-N8-C9-O10 -147°; N8-C9-O10-H24 -41°	2.48
3	C1-O2-C3-C4 -180°; O2-C3-C4-N5 112°; C3-C4-N5-C6 -65°; C3-N8-C9-O10 177°; N8-C9-O10-H24 35°	3.35
4	C1-O2-C3-C4 178°; O2-C3-C4-N5 -67°; C3-C4-N5-C6 -69°; C3-N8-C9-O10 75°; N8-C9-O10-H24 56°	4.84
5	C1-O2-C3-C4 178°; O2-C3-C4-N5 -75°; C3-C4-N5-C6 66°; C3-N8-C9-O10 76°; N8-C9-O10-H24 56°	4.84

### CO/C(CN(C)C)=N/COC(F)(F)F

conformer	shape	relative energy (kcal/mol)
1	C1-O2-C3-C4 177°; O2-C3-C4-N5 125°; C3-C4-N5-C6 172°; C3-N8-C9-O10 -151°; N8-C9-O10-C11 91°	0.00
2	C1-O2-C3-C4 -179°; O2-C3-C4-N5 -113°; C3-C4-N5-C6 66°; C3-N8-C9-O10 71°; N8-C9-O10-C11 80°	0.97
3	C1-O2-C3-C4 180°; O2-C3-C4-N5 127°; C3-C4-N5-C6 -63°; C3-N8-C9-O10 104°; N8-C9-O10-C11 -179°	1.60
4	C1-O2-C3-C4 -180°; O2-C3-C4-N5 125°; C3-C4-N5-C6 -61°; C3-N8-C9-O10 105°; N8-C9-O10-C11 60°	1.71
5	C1-O2-C3-C4 179°; O2-C3-C4-N5 55°; C3-C4-N5-C6 65°; C3-N8-C9-O10 63°; N8-C9-O10-C11 84°	3.03

### CO/C(CN(C)C)=N/Cc1ccc(N)cc1

conformer	shape	relative energy (kcal/mol)
1	C1-O2-C3-C4 180°; O2-C3-C4-N5 122°; C3-C4-N5-C6 -59°; C3-N8-C9-C10 107°; N8-C9-C10-C11 -128°	0.00
2	C1-O2-C3-C4 179°; O2-C3-C4-N5 124°; C3-C4-N5-C6 -59°; C3-N8-C9-C10 104°; N8-C9-C10-C11 -132°	0.03
3	C1-O2-C3-C4 180°; O2-C3-C4-N5 123°; C3-C4-N5-C6 178°; C3-N8-C9-C10 106°; N8-C9-C10-C11 51°	0.09
4	C1-O2-C3-C4 -178°; O2-C3-C4-N5 -124°; C3-C4-N5-C6 -173°; C3-N8-C9-C10 64°; N8-C9-C10-C11 -131°	0.33
5	C1-O2-C3-C4 -180°; O2-C3-C4-N5 -110°; C3-C4-N5-C6 -173°; C3-N8-C9-C10 79°; N8-C9-C10-C11 -140°	0.44